# Computed heats of reaction (gas phase, 298.15 K, from a machine-learned potential, ±0.8 kcal/mol)

| reaction | reaction enthalpy (kcal/mol) |
| --- | --- |
| O=COCc1nnnc(NO)c1SCS + hydrogen peroxide (OO) = O=COCc1nnnc(NO)c1S(=O)CS + water (O) | -49.9 |
| O=COCc1nnnc(NO)c1SCS + water (O) = formic acid (O=CO) + OCc1nnnc(NO)c1SCS | 3.3 |
| O=COCc1nnnc(NO)c1SCS + hydrogen peroxide (OO) = O=C(O)OCc1nnnc(NO)c1SCS + water (O) | -82.3 |
| O=COCc1nnnc(NO)c1SCS + methane (C) = methyl formate (COC=O) + Cc1nnnc(NO)c1SCS | 1.2 |
| O=COCc1nnnc(NO)c1SCS + chlorine (ClCl) = O=COC(Cl)c1nnnc(NO)c1SCS + hydrogen chloride (Cl) | -25.5 |
| O=COCc1nnnc(NO)c1SCS + chlorine (ClCl) = O=COCc1nnnc(NO)c1SC(S)Cl + hydrogen chloride (Cl) | -23.9 |
| NC1CC(C(F)(F)F)CO1 + chlorine (ClCl) = NC1OCC(C(F)(F)F)C1Cl + hydrogen chloride (Cl) | -27.5 |
| NC1CC(C(F)(F)F)CO1 + chlorine (ClCl) = NC1(Cl)CC(C(F)(F)F)CO1 + hydrogen chloride (Cl) | -35.0 |
| NC1CC(C(F)(F)F)CO1 + methane (C) = CC1COC(N)C1 + fluoroform (FC(F)F) | 9.1 |
| CN(CC#N)C(=O)CCc1ccccc1 + nitric acid (O[N+](=O)[O-]) = CN(CC#N)C(=O)CCc1cccc([N+](=O)[O-])c1 + water (O) | -31.1 |
| CN(CC#N)C(=O)CCc1ccccc1 + methane (C) = acetonitrile (CC#N) + CN(C)C(=O)CCc1ccccc1 | -0.7 |
| CN(CC#N)C(=O)CCc1ccccc1 + chlorine (ClCl) = CN(CC#N)C(=O)CC(Cl)c1ccccc1 + hydrogen chloride (Cl) | -28.9 |
| CN(CC#N)C(=O)CCc1ccccc1 + water (O) = CN(CC(N)=O)C(=O)CCc1ccccc1 | -23.0 |
| CN(CC#N)C(=O)CCc1ccccc1 + chlorine (ClCl) = CN(CC#N)C(=O)CCc1cccc(Cl)c1 + hydrogen chloride (Cl) | -29.5 |
| CN(CC#N)C(=O)CCc1ccccc1 + chlorine (ClCl) = N#CCN(CCl)C(=O)CCc1ccccc1 + hydrogen chloride (Cl) | -31.9 |
| CN(CC#N)C(=O)CCc1ccccc1 + chlorine (ClCl) = CN(CC#N)C(=O)CCc1ccccc1Cl + hydrogen chloride (Cl) | -30.5 |
| CN(CC#N)C(=O)CCc1ccccc1 + methane (C) = hydrogen cyanide (C#N) + CCN(C)C(=O)CCc1ccccc1 | 5.4 |
| CC(=O)NC1CCC(C(F)(F)F)CC1C(F)(F)F + methane (C) = ethane (CC) + O=CNC1CCC(C(F)(F)F)CC1C(F)(F)F | 9.5 |
| CC(=O)NC1CCC(C(F)(F)F)CC1C(F)(F)F + chlorine (ClCl) = CC(=O)NC1CCC(Cl)(C(F)(F)F)CC1C(F)(F)F + hydrogen chloride (Cl) | -27.4 |
| CC(=O)NC1CCC(C(F)(F)F)CC1C(F)(F)F + water (O) = acetic acid (CC(=O)O) + NC1CCC(C(F)(F)F)CC1C(F)(F)F | 4.7 |
| CC(=O)NC1CCC(C(F)(F)F)CC1C(F)(F)F + chlorine (ClCl) = CC(=O)NC1CC(Cl)C(C(F)(F)F)CC1C(F)(F)F + hydrogen chloride (Cl) | -26.5 |
| CSCNCCN + methane (C) = ethylamine (CCN) + CNCSC | 5.2 |
| CSCNCCN + methane (C) = CCNCSC + methylamine (CN) | 5.2 |
| CSCNCCN + hydrogen peroxide (OO) = CS(=O)CNCCN + water (O) | -51.1 |
| CSCNCCN + chlorine (ClCl) = CSCNCC(N)Cl + hydrogen chloride (Cl) | -36.4 |
| CSCNCCN + chlorine (ClCl) = CSC(Cl)NCCN + hydrogen chloride (Cl) | -31.9 |
| C#CCCC(=O)OP(=O)(O)O + hydrogen ([H][H]) = C=CCCC(=O)OP(=O)(O)O | -40.5 |
| C#CCCC(=O)OP(=O)(O)O + chlorine (ClCl) = C#CC(Cl)CC(=O)OP(=O)(O)O + hydrogen chloride (Cl) | -24.9 |
| C#CCCC(=O)OP(=O)(O)O + chlorine (ClCl) = C#CCC(Cl)C(=O)OP(=O)(O)O + hydrogen chloride (Cl) | -24.1 |
| C#CCCC(=O)OP(=O)(O)O + methane (C) = C#CCCC + O=COP(=O)(O)O | 10.6 |
| C#CCCC(=O)OP(=O)(O)O + methane (C) = acetylene (C#C) + CCCC(=O)OP(=O)(O)O | 6.2 |
| C#CCCC(=O)OP(=O)(O)O + water (O) = C#CCCC(=O)O + phosphoric acid (O=P(O)(O)O) | -4.1 |